# Reaction enthalpies from bond strengths, computed (isolated molecules, 298.15 K, bond dissociation enthalpies in kJ/mol, machine-learned potential, ±2 kJ/mol)

CSCC(=O)OCCO + N → CN + O=C(CS)OCCO
Broken: C-S in CSCC(=O)OCCO 315.6, N-H in N 448.6
Formed: C-N in CN 352.4, S-H in O=C(CS)OCCO 367.6
ΔH = 764.2 - 720.0 = 44.2 kJ/mol